Calculated geometry (gas phase, Å, at the energy minimum):

37
C12H21Cl2NO
H 3.3962 1.0204 -0.2540
H -1.4247 3.1768 1.1343
C 2.5717 -1.4838 0.4581
C 2.7517 1.0258 0.6262
C -1.9711 -1.5911 -1.6298
N -2.9467 1.3776 -0.1886
C 0.4947 -0.0842 0.2355
C 1.2979 -1.2240 -0.3626
H 0.5055 1.9378 2.0944
H -1.0702 -1.7323 -2.2346
H -0.8304 2.8893 -0.4933
H 1.0810 3.2145 1.0337
H 3.0848 1.8412 1.2683
H -2.6023 -0.8562 -2.1388
H -3.0070 -3.2966 -2.4114
C -0.8750 2.4657 0.5135
H 2.3363 -0.3084 2.2597
H -3.5910 -2.7550 -0.8320
H -1.7441 0.7506 1.4606
C -1.6502 1.1574 0.4426
H -3.4647 2.0842 0.3179
H -3.4881 0.5235 -0.1372
H 2.4252 -2.3672 1.0801
H 0.6889 -2.1206 -0.4244
C 0.5391 2.2670 1.0505
Cl 4.6207 -0.4760 1.9149
H 0.3290 -0.3782 1.2808
C -0.8875 0.1182 -0.3670
C -2.7026 -2.8971 -1.4450
C 1.2799 1.2326 0.2110
C 2.9293 -0.2960 1.3474
H 3.4042 -1.6924 -0.2106
O -1.6169 -1.1023 -0.3413
H 1.2726 1.5868 -0.8230
H -0.7976 0.4741 -1.3985
Cl 1.7225 -0.8552 -2.0829
H -2.0611 -3.6271 -0.9546
SMILES: CCO[C@@H]1[C@@H]2[C@@H](CC[C@H]1N)C[C@H](Cl)C[C@@H]2Cl

46
C15H23N5O2S
C -0.3829 2.1138 -3.9868
C 1.0004 -1.7636 3.7319
O 2.9756 -1.3223 -0.9398
H 1.5779 -0.8844 5.4872
H -2.4225 1.9625 -3.3590
C 1.5395 -0.3681 1.7154
C 1.1531 0.2687 0.3830
H -4.0044 1.2627 3.0422
N -2.7760 0.2874 1.7338
C -1.5684 1.2941 -3.4832
H -0.6152 2.4709 -4.9935
H -0.2676 2.9919 -3.3482
N 1.8179 -1.7156 -0.9567
H 0.8546 0.4873 -4.6885
H 1.4589 1.7127 -1.9611
H -2.1638 0.5714 -5.4261
C 1.3475 0.8537 -2.6260
H 2.3175 0.3554 -2.6862
C -1.1843 -0.0481 3.8870
C 0.3247 -0.1077 -2.0345
H -0.8232 -1.0820 5.6817
H -0.1136 -1.3297 -0.3341
S -1.2917 0.6941 -1.7864
H 1.8110 0.4226 2.4157
C -0.8168 -0.5247 2.6172
C 0.9314 1.3411 -4.0104
C 0.7162 -0.7195 -0.6808
H -2.8626 -0.3319 -4.0725
H -0.3094 0.6077 5.6980
N 1.0191 -0.6541 4.6786
N -2.3322 0.5877 4.0567
H 0.2615 -2.1123 1.7481
H 2.0146 -2.1412 3.6105
C -3.0665 0.7341 2.9493
C -0.3264 -0.2962 5.0917
H 0.1725 -0.9450 -2.7211
N -1.6251 -0.3642 1.5734
C 0.4795 -1.2543 2.3886
C -1.9663 0.1695 -4.4304
H 0.3697 -2.5943 4.0809
O 1.4759 -2.8613 -1.2126
H 1.7152 1.9838 -4.4129
H -1.1806 -0.5785 -4.5247
H 2.0059 0.8388 0.0186
H 0.3251 0.9663 0.5120
H 2.4342 -0.9792 1.5738
SMILES: C[C@@H]1CCC[C@@H]([C@H](CC[C@H]2CNCc3ncnnc32)[N+](=O)[O-])S1

42
C14H24ClNS2
H -5.9160 0.4793 0.9916
C 0.6349 1.8432 2.6322
H 0.1465 1.0525 3.1877
H -2.3237 -1.6350 -0.5344
S -0.3255 0.6416 -0.6869
H 0.4160 -0.3826 1.3213
C -4.8373 0.3799 0.8764
H -3.0721 0.4116 -1.3874
C -2.9416 1.2068 -0.6508
C 1.8892 -1.6881 -0.4489
H 2.8381 -3.3120 -1.4784
C -1.8394 0.8011 0.3263
C -4.2882 1.5049 -0.0012
Cl 3.3041 -0.4400 1.4837
C 4.0567 -0.0769 -1.6064
H 0.7660 2.7952 3.1260
S -4.6064 -1.2828 0.2152
H 4.8408 -0.1684 -0.8524
H -4.2176 2.4125 0.6050
C 3.1189 -2.3408 -1.0689
H -2.6014 2.0878 -1.1966
C 2.1598 -0.2796 0.0766
H -2.6385 -2.3904 1.0341
H 1.4902 -2.2949 0.3655
H 2.9910 -1.3494 -2.9724
H 2.0893 0.7667 -1.7687
H -4.4181 0.4219 1.8809
C 0.8815 0.3506 0.6598
H 3.8671 -2.5217 -0.2951
C 2.8325 0.5866 -0.9851
H -1.6561 1.6024 1.0438
C -2.7619 -1.4826 0.4500
H -2.4218 -0.2117 2.0179
H -5.0016 1.7111 -0.8001
H 4.4453 0.5649 -2.3980
H 4.6040 -1.9239 -2.5813
N -2.0761 -0.4079 1.0924
H 1.5728 2.4376 0.8544
H 3.0951 1.5546 -0.5588
H 1.1052 -1.6036 -1.2054
C 1.0835 1.6358 1.3944
C 3.7145 -1.4560 -2.1579
SMILES: C=C[C@@H](S[C@H]1CCCSCN1)C1(Cl)CCCCC1